## Conformers (computed, isolated molecules, atoms numbered as in the SMILES, hydrogens last, from a machine-learned potential, ±0.1 kcal/mol)

### O=C(Oc1ncc2nnncc2n1)c1ccccc1Cl

conformer: shape | energy above the lowest (kcal/mol)
1: O1-C2-O3-C4 -12°; C2-O3-C4-N5 -69°; O1-C2-C14-C15 151° | 0.00
2: O1-C2-O3-C4 136°; C2-O3-C4-N5 164°; O1-C2-C14-C15 -35° | 1.29
3: O1-C2-O3-C4 -127°; C2-O3-C4-N5 -161°; O1-C2-C14-C15 -136° | 1.43

### C(#C[C@]12CCCCO[C@@H]1CNCC2)c1ccco1

1: C2 on C3 axial; C4 on C3 equatorial; O8 on C9 equatorial | 0.00
2: C2 on C3 axial; C4 on C3 equatorial; O8 on C9 equatorial | 2.79
3: C2 on C3 axial; C4 on C3 equatorial; O8 on C9 equatorial | 4.88
4: differs in other angles | 6.61

### N[C@H](C(=O)NCC(=O)O)[N+](=O)[O-]

1: H13-N1-C2-C3 -169°; N1-C2-C3-O4 -157°; C2-C3-N5-C6 179°; C3-N5-C6-C7 173°; N5-C6-C7-O8 1° | 0.00
2: H13-N1-C2-C3 66°; N1-C2-C3-O4 -145°; C2-C3-N5-C6 -169°; C3-N5-C6-C7 86°; N5-C6-C7-O8 3° | 0.41
3: H13-N1-C2-C3 72°; N1-C2-C3-O4 -160°; C2-C3-N5-C6 167°; C3-N5-C6-C7 -89°; N5-C6-C7-O8 -3° | 0.72
4: H13-N1-C2-C3 -171°; N1-C2-C3-O4 -148°; C2-C3-N5-C6 -174°; C3-N5-C6-C7 83°; N5-C6-C7-O8 -179° | 1.96
5: H13-N1-C2-C3 -168°; N1-C2-C3-O4 -157°; C2-C3-N5-C6 178°; C3-N5-C6-C7 171°; N5-C6-C7-O8 -177° | 2.61

### Nc1ccc(C/N=C/c2ccncc2)cc1

1: H17-N1-C2-C3 -27°; C4-C5-C6-N7 68°; C5-C6-N7-C8 119°; N7-C8-C9-C10 -177° | 0.00
2: H17-N1-C2-C3 -156°; C4-C5-C6-N7 -52°; C5-C6-N7-C8 -120°; N7-C8-C9-C10 -3° | 0.11
3: H17-N1-C2-C3 -156°; C4-C5-C6-N7 -82°; C5-C6-N7-C8 117°; N7-C8-C9-C10 -178° | 0.14
4: H17-N1-C2-C3 27°; C4-C5-C6-N7 32°; C5-C6-N7-C8 -119°; N7-C8-C9-C10 179° | 0.31
5: H17-N1-C2-C3 -27°; C4-C5-C6-N7 -27°; C5-C6-N7-C8 122°; N7-C8-C9-C10 0° | 0.34

### O=[N+]([O-])c1ccc(/C=C/O)cc1

1: O1-N2-C4-C5 179°; C6-C7-C8-C9 166°; C8-C9-O10-H17 -1° | 0.00
2: O1-N2-C4-C5 -179°; C6-C7-C8-C9 -163°; C8-C9-O10-H17 -178° | 0.88

### O=[N+]([O-])c1ccc(/C=C\O)cc1

1: O1-N2-C4-C5 177°; C6-C7-C8-C9 1°; C8-C9-O10-H17 -180° | 0.00
2: O1-N2-C4-C5 180°; C6-C7-C8-C9 -39°; C8-C9-O10-H17 -7° | 0.30